Computed positions (Å), relaxed molecules. Atoms in the order of the SMILES, hydrogens last

C[Si](C)(C)CSC[SiH3]

Bonds of each atom but hydrogen, with their lengths:
C1: Si2 1.864, H9 1.090, H10 1.093, H11 1.092
Si2: C1 1.864, C3 1.865, C4 1.869, C5 1.887
C3: Si2 1.865, H12 1.091, H13 1.090, H14 1.092
C4: Si2 1.869, H15 1.091, H16 1.092, H17 1.090
C5: Si2 1.887, S6 1.801, H18 1.093, H19 1.094
S6: C5 1.801, C7 1.802
C7: S6 1.802, Si8 1.876, H20 1.092, H21 1.092
Si8: C7 1.876, H22 1.478, H23 1.475, H24 1.473

24
C[Si](C)(C)CSC[SiH3]
C -0.828 -2.364 -0.785
Si 0.120 -0.880 -1.395
C -0.981 0.223 -2.419
C 1.607 -1.419 -2.390
C 0.767 0.096 0.085
S -0.576 0.671 1.138
C 0.341 1.555 2.413
Si -0.829 2.284 3.686
H -1.704 -2.061 -0.212
H -0.208 -2.989 -0.138
H -1.166 -2.981 -1.620
H -1.330 -0.295 -3.314
H -1.855 0.539 -1.849
H -0.450 1.122 -2.738
H 2.184 -0.559 -2.733
H 1.299 -1.985 -3.271
H 2.268 -2.054 -1.800
H 1.439 -0.537 0.670
H 1.338 0.957 -0.274
H 1.034 0.871 2.907
H 0.922 2.359 1.956
H -0.033 2.985 4.715
H -1.743 3.246 3.043
H -1.616 1.215 4.325

CP(C)CC[C@@H](Cl)CCO

Bonds of each atom but hydrogen, with their lengths:
C1: P2 1.836, H11 1.089, H12 1.092, H13 1.088
P2: C1 1.836, C3 1.837, C4 1.844
C3: P2 1.837, H14 1.089, H15 1.092, H16 1.090
C4: P2 1.844, C5 1.523, H17 1.093, H18 1.095
C5: C4 1.523, C6 1.517, H19 1.095, H20 1.092
C6: C5 1.517, Cl7 1.809, C8 1.517, H21 1.089
Cl7: C6 1.809
C8: C6 1.517, C9 1.521, H22 1.093, H23 1.093
C9: C8 1.521, O10 1.420, H24 1.089, H25 1.091
O10: C9 1.420, H26 0.959

26
CP(C)CC[C@@H](Cl)CCO
C -2.482 1.789 -2.509
P -2.090 1.648 -0.721
C -0.976 3.100 -0.560
C -0.828 0.307 -0.821
C -0.178 0.021 0.526
C 0.771 -1.163 0.522
Cl 2.162 -0.826 -0.584
C 1.288 -1.497 1.908
C 2.303 -2.629 1.945
O 1.840 -3.792 1.275
H -3.025 0.903 -2.835
H -1.579 1.896 -3.114
H -3.123 2.653 -2.674
H -1.557 4.012 -0.692
H -0.176 3.079 -1.303
H -0.535 3.130 0.436
H -0.070 0.565 -1.565
H -1.343 -0.591 -1.177
H -0.956 -0.196 1.265
H 0.365 0.899 0.883
H 0.283 -2.034 0.087
H 0.418 -1.773 2.509
H 1.732 -0.604 2.355
H 2.481 -2.919 2.979
H 3.252 -2.295 1.522
H 2.024 -3.682 0.340

O=[N+]([O-])c1ccc(C[C@@H](O)[C@@H](O)[C@@H]2CO2)cc1

Bonds of each atom but hydrogen, with their lengths:
O1: N2 1.222
N2: O1 1.222, O3 1.223, C4 1.469
O3: N2 1.223
C4: N2 1.469, C5 1.386, C17 1.384
C5: C4 1.386, C6 1.386, H18 1.079
C6: C5 1.386, C7 1.397, H19 1.082
C7: C6 1.397, C8 1.501, C16 1.396
C8: C7 1.501, C9 1.527, H20 1.090, H21 1.092
C9: C8 1.527, O10 1.419, C11 1.518, H22 1.096
O10: C9 1.419, H23 0.961
C11: C9 1.518, O12 1.410, C13 1.511, H24 1.097
O12: C11 1.410, H25 0.966
C13: C11 1.511, C14 1.459, O15 1.433, H26 1.082
C14: C13 1.459, O15 1.439, H27 1.081, H28 1.082
O15: C13 1.433, C14 1.439
C16: C7 1.396, C17 1.391, H29 1.081
C17: C4 1.384, C16 1.391, H30 1.079

30
O=[N+]([O-])c1ccc(C[C@@H](O)[C@@H](O)[C@@H]2CO2)cc1
O 4.103 1.625 -3.721
N 3.816 0.468 -3.453
O 4.174 -0.508 -4.097
C 2.974 0.233 -2.273
C 2.544 1.321 -1.529
C 1.746 1.089 -0.420
C 1.382 -0.209 -0.052
C 0.462 -0.433 1.113
C -0.999 -0.280 0.697
O -1.386 -1.269 -0.244
C -1.932 -0.446 1.883
O -1.605 0.556 2.820
C -3.379 -0.335 1.462
C -4.016 0.970 1.325
O -4.244 0.159 2.492
C 1.839 -1.280 -0.822
C 2.640 -1.068 -1.939
H 2.836 2.317 -1.824
H 1.402 1.926 0.174
H 0.667 0.286 1.906
H 0.598 -1.438 1.518
H -1.154 0.723 0.284
H -0.809 -1.198 -1.009
H -1.773 -1.443 2.311
H -2.379 0.647 3.390
H -3.773 -1.173 0.903
H -3.433 1.862 1.508
H -4.877 1.074 0.678
H 1.575 -2.289 -0.538
H 3.002 -1.886 -2.543

N=C(CS)CC(=O)O

Bonds of each atom but hydrogen, with their lengths:
N1: C2 1.270, H9 1.020
C2: N1 1.270, C3 1.514, C5 1.506
C3: C2 1.514, S4 1.803, H10 1.089, H11 1.092
S4: C3 1.803, H12 1.338
C5: C2 1.506, C6 1.530, H13 1.093, H14 1.089
C6: C5 1.530, O7 1.202, O8 1.327
O7: C6 1.202
O8: C6 1.327, H15 0.987

15
N=C(CS)CC(=O)O
N -0.534 0.506 -1.247
C -0.274 -0.121 -0.174
C -0.613 -1.573 0.089
S -1.436 -2.443 -1.259
C 0.395 0.574 0.982
C 1.115 1.903 0.747
O 1.870 2.325 1.581
O 0.844 2.564 -0.371
H -1.015 -0.090 -1.920
H 0.290 -2.107 0.383
H -1.291 -1.626 0.943
H -0.349 -2.602 -2.022
H -0.368 0.773 1.739
H 1.114 -0.091 1.459
H 0.252 2.008 -0.931

CC(C)(C)[C@@H](C=O)/C=C\c1ccc(C#N)cc1

Bonds of each atom but hydrogen, with their lengths:
C1: C2 1.528, H18 1.091, H19 1.091, H20 1.092
C2: C1 1.528, C3 1.529, C4 1.528, C5 1.553
C3: C2 1.529, H21 1.090, H22 1.090, H23 1.089
C4: C2 1.528, H24 1.090, H25 1.091, H26 1.090
C5: C2 1.553, C6 1.513, C8 1.503, H27 1.091
C6: C5 1.513, O7 1.209, H28 1.104
O7: C6 1.209
C8: C5 1.503, C9 1.340, H29 1.084
C9: C8 1.340, C10 1.471, H30 1.085
C10: C9 1.471, C11 1.400, C17 1.399
C11: C10 1.400, C12 1.385, H31 1.081
C12: C11 1.385, C13 1.396, H32 1.080
C13: C12 1.396, C14 1.434, C16 1.397
C14: C13 1.434, N15 1.159
N15: C14 1.159
C16: C13 1.397, C17 1.388, H33 1.079
C17: C10 1.399, C16 1.388, H34 1.080

34
CC(C)(C)[C@@H](C=O)/C=C\c1ccc(C#N)cc1
C 2.009 -1.562 2.010
C 0.859 -1.939 1.077
C 1.050 -3.380 0.604
C -0.460 -1.832 1.841
C 0.828 -0.914 -0.089
C 2.125 -0.893 -0.867
O 2.809 0.094 -1.008
C -0.286 -1.159 -1.068
C -1.147 -0.251 -1.548
C -1.203 1.190 -1.258
C -2.461 1.793 -1.138
C -2.584 3.145 -0.864
C -1.436 3.927 -0.723
C -1.554 5.329 -0.447
N -1.652 6.462 -0.224
C -0.174 3.346 -0.867
C -0.061 1.989 -1.135
H 1.901 -0.538 2.370
H 2.027 -2.227 2.875
H 2.976 -1.639 1.509
H 1.050 -4.044 1.468
H 1.999 -3.521 0.087
H 0.247 -3.707 -0.055
H -1.306 -2.113 1.214
H -0.625 -0.813 2.193
H -0.445 -2.493 2.708
H 0.717 0.077 0.354
H 2.420 -1.843 -1.346
H -0.411 -2.180 -1.411
H -1.933 -0.614 -2.202
H -3.351 1.190 -1.252
H -3.558 3.601 -0.761
H 0.710 3.959 -0.778
H 0.922 1.562 -1.270

CC(=O)CCN(C=O)CF

Bonds of each atom but hydrogen, with their lengths:
C1: C2 1.504, H11 1.090, H12 1.090, H13 1.084
C2: C1 1.504, O3 1.214, C4 1.511
O3: C2 1.214
C4: C2 1.511, C5 1.517, H14 1.093, H15 1.091
C5: C4 1.517, N6 1.458, H16 1.090, H17 1.087
N6: C5 1.458, C7 1.363, C9 1.414
C7: N6 1.363, O8 1.212, H18 1.100
O8: C7 1.212
C9: N6 1.414, F10 1.393, H19 1.088, H20 1.086
F10: C9 1.393

20
CC(=O)CCN(C=O)CF
C -0.137 2.161 2.035
C 0.309 0.909 1.330
O 1.473 0.713 1.046
C -0.769 -0.098 1.002
C -0.287 -1.240 0.127
N 0.092 -0.791 -1.207
C -0.894 -0.475 -2.093
O -2.075 -0.455 -1.820
C 1.430 -0.922 -1.646
F 1.719 -2.245 -1.971
H -0.676 1.907 2.948
H -0.830 2.710 1.397
H 0.720 2.782 2.271
H -1.154 -0.491 1.947
H -1.608 0.410 0.524
H -1.082 -1.980 0.031
H 0.583 -1.720 0.568
H -0.505 -0.218 -3.089
H 1.580 -0.327 -2.544
H 2.111 -0.625 -0.854